## Isomers, calculated (isolated molecules, 298.15 K, ±0.4 kcal/mol)

### C7H8N2S

isomer: relative enthalpy (kcal/mol)
C#CCNC(=S)NC#CC: 88.5
c1csc(C2=NNCC2)c1: 34.0
NC(=S)Nc1ccccc1: 0.0

### C13H22ClN2P

CC(C)[C@@H]1CN(C#N)C[C@@](Cl)(P(C)C)[C@H]2C[C@H]12: 8.6
CC(C)[C@@H]1CN(C#N)C[C@](Cl)(P(C)C)[C@@H]2C[C@@H]21: 1.3
CC(C)[C@@H]1CN(C#N)C[C@@](Cl)(P(C)C)[C@H]2C[C@@H]12: 0.9
CC(C)[C@@H]1CN(C#N)C[C@@](Cl)(P(C)C)[C@@H]2C[C@@H]21: 0.0